Conformers (calculated, isolated molecules, atoms numbered as in the SMILES, hydrogens last, ±0.4 kJ/mol):

CC(=O)[C@@H]1C[C@@H]2N[C@@H](N)[C@@H]2[C@H](B(O)O)S1

conformer: shape | relative energy (kJ/mol)
- 1: C1-C2-C4-C5 59°; N7-C8-N9-H25 -85°; C10-C11-B12-O13 -3°; C11-B12-O13-H29 -7°; C11-B12-O14-H30 3°; hydrogen bond O13-H···N9 1.88 Å | 0.00
- 2: C1-C2-C4-C5 -165°; N7-C8-N9-H25 46°; C10-C11-B12-O13 175°; C11-B12-O13-H29 4°; C11-B12-O14-H30 -7°; hydrogen bond O14-H···N9 1.90 Å | 13.37
- 3: C1-C2-C4-C5 56°; N7-C8-N9-H25 46°; C10-C11-B12-O13 -3°; C11-B12-O13-H29 -7°; C11-B12-O14-H30 4°; hydrogen bond O13-H···N9 1.91 Å | 14.67
- 4: C1-C2-C4-C5 143°; N7-C8-N9-H25 49°; C10-C11-B12-O13 79°; C11-B12-O13-H29 -175°; C11-B12-O14-H30 178° | 36.07
- 5: C1-C2-C4-C5 -164°; N7-C8-N9-H25 51°; C10-C11-B12-O13 73°; C11-B12-O13-H29 -174°; C11-B12-O14-H30 176° | 39.46

CC(=O)[C@@H]1C[C@@H]2N[C@@H](N)[C@H]2[C@@H](B(O)O)S1

- 1: C1-C2-C4-C5 -178°; N7-C8-N9-H25 27°; C10-C11-B12-O13 -46°; C11-B12-O13-H29 8°; C11-B12-O14-H30 -1°; C2 on C4 equatorial; N7 on C6 equatorial; C8 on C10 equatorial; B12 on C11 axial; hydrogen bond O13-H···N9 1.88 Å | 0.00
- 2: C1-C2-C4-C5 90°; N7-C8-N9-H25 -32°; C10-C11-B12-O13 150°; C11-B12-O13-H29 -7°; C11-B12-O14-H30 6°; C2 on C4 equatorial; N7 on C6 equatorial; C8 on C10 equatorial; B12 on C11 axial; hydrogen bond O14-H···N9 1.79 Å | 8.10
- 3: C1-C2-C4-C5 80°; N7-C8-N9-H25 150°; C10-C11-B12-O13 117°; C11-B12-O13-H29 4°; C11-B12-O14-H30 -177°; C2 on C4 equatorial; N7 on C6 equatorial; C8 on C10 equatorial; B12 on C11 axial; hydrogen bond N9-H···O14 2.09 Å | 12.45
- 4: C1-C2-C4-C5 52°; N7-C8-N9-H25 -169°; C10-C11-B12-O13 -145°; C11-B12-O13-H29 -174°; C11-B12-O14-H30 174°; C2 on C4 equatorial; N7 on C6 equatorial; C8 on C10 equatorial; B12 on C11 axial | 26.39
- 5: C1-C2-C4-C5 -173°; N7-C8-N9-H25 -43°; C10-C11-B12-O13 -91°; C11-B12-O13-H29 -179°; C11-B12-O14-H30 -177° | 38.84

CC(=O)[C@@H]1C[C@@H]2NC[C@@H](N)[C@@H]2N1

- 1: C1-C2-C4-C5 -87°; C8-C9-N10-H24 170° | 0.00
- 2: C1-C2-C4-C5 178°; C8-C9-N10-H24 -178°; hydrogen bond N7-H···O3 2.26 Å | 0.92
- 3: C1-C2-C4-C5 -86°; C8-C9-N10-H24 44° | 1.90
- 4: C1-C2-C4-C5 -83°; C8-C9-N10-H24 61° | 3.95
- 5: C1-C2-C4-C5 -74°; C8-C9-N10-H24 69°; hydrogen bond N12-H···O3 2.17 Å | 8.36

CC(=O)[C@@H]1C[C@@H]2NC[C@@H](N)[C@H]2N1

- 1: C1-C2-C4-C5 -63°; C8-C9-N10-H24 157°; hydrogen bond N12-H···O3 2.17 Å | 0.00
- 2: C1-C2-C4-C5 -64°; C8-C9-N10-H24 53°; hydrogen bond N12-H···O3 2.18 Å | 4.54
- 3: C1-C2-C4-C5 -68°; C8-C9-N10-H24 168°; hydrogen bond N12-H···O3 2.19 Å | 6.97
- 4: C1-C2-C4-C5 91°; C8-C9-N10-H24 -50° | 12.95
- 5: C1-C2-C4-C5 173°; C8-C9-N10-H24 -166° | 13.40

CC(=O)[C@@H]1C[C@@H]2NC[C@@H]2[C@@H]1OC1(OCc2cnccn2)CC1

- 1: C1-C2-C4-C5 -54°; C9-C10-O11-C12 161°; C10-O11-C12-O13 74°; O11-C12-O13-C14 74°; C12-O13-C14-C15 -162° | 0.00
- 2: C1-C2-C4-C5 17°; C9-C10-O11-C12 107°; C10-O11-C12-O13 -70°; O11-C12-O13-C14 -75°; C12-O13-C14-C15 156° | 10.21
- 3: C1-C2-C4-C5 16°; C9-C10-O11-C12 105°; C10-O11-C12-O13 -73°; O11-C12-O13-C14 -81°; C12-O13-C14-C15 -103° | 15.01
- 4: C1-C2-C4-C5 -177°; C9-C10-O11-C12 168°; C10-O11-C12-O13 -49°; O11-C12-O13-C14 -75°; C12-O13-C14-C15 78° | 15.34

CC(=O)[C@@H]1C[C@@H]2NCC[C@@H]2CN1

- 1: C1-C2-C4-C5 -43°; C2 on C4 equatorial; N7 on C6 equatorial; C9 on C10 axial | 0.00
- 2: C1-C2-C4-C5 -56°; hydrogen bond N12-H···O3 2.11 Å | 0.44
- 3: C1-C2-C4-C5 54°; C2 on C4 equatorial; N7 on C6 equatorial; C9 on C10 axial | 6.33
- 4: C1-C2-C4-C5 -57°; hydrogen bond N12-H···O3 2.19 Å | 6.35
- 5: C1-C2-C4-C5 -71°; hydrogen bond N12-H···O3 2.13 Å | 7.93